## Bond dissociation enthalpy by substituent, calculated (gas phase, 298.15 K, from a machine-learned potential, ±0.5 kcal/mol)

substituent	molecule	product	bond dissociation enthalpy (kcal/mol)
vinyl	C=CCC(O)CBr	C=C[CH]C(O)CBr + [H]	86.5
ethynyl	C#CCC(O)CBr	C#C[CH]C(O)CBr + [H]	90.3
phenyl	OC(CBr)Cc1ccccc1	OC([CH]c1ccccc1)CBr + [H]	91.4
formyl	O=CCC(O)CBr	O=C[CH]C(O)CBr + [H]	93.4
methylthio	CSCC(O)CBr	CS[CH]C(O)CBr + [H]	93.9
acetyl	CC(=O)CC(O)CBr	CC(=O)[CH]C(O)CBr + [H]	94.3
cyano	N#CCC(O)CBr	N#C[CH]C(O)CBr + [H]	94.7
mercapto	OC(CS)CBr	OC([CH]S)CBr + [H]	95.4
carbamoyl	NC(=O)CC(O)CBr	NC(=O)[CH]C(O)CBr + [H]	96.7
methoxy	COCC(O)CBr	CO[CH]C(O)CBr + [H]	96.9
cyclopropyl	OC(CBr)CC1CC1	OC([CH]C1CC1)CBr + [H]	99.4
isopropyl	CC(C)CC(O)CBr	CC(C)[CH]C(O)CBr + [H]	99.7
methyl	CCC(O)CBr	C[CH]C(O)CBr + [H]	99.8
benzyl	OC(CBr)CCc1ccccc1	OC([CH]Cc1ccccc1)CBr + [H]	100.0
bromo	OC(CBr)CBr	OC([CH]Br)CBr + [H]	100.2
acetoxy	CC(=O)OCC(O)CBr	CC(=O)O[CH]C(O)CBr + [H]	100.4
hydroxymethyl	OCCC(O)CBr	OC[CH]C(O)CBr + [H]	100.7
fluoro	OC(CF)CBr	OC([CH]F)CBr + [H]	101.0
methylsulfonyl	CS(=O)(=O)CC(O)CBr	CS(=O)(=O)[CH]C(O)CBr + [H]	102.4
trifluoromethyl	OC(CBr)CC(F)(F)F	OC([CH]C(F)(F)F)CBr + [H]	102.9

substituent	molecule	product	bond dissociation enthalpy (kcal/mol)
carbamoyl	NC(=O)c1ccc(C2CC2)[nH]1	NC(=O)c1[c]cc(C2CC2)[nH]1 + [H]	118.5
isopropyl	CC(C)c1ccc(C2CC2)[nH]1	CC(C)c1[c]cc(C2CC2)[nH]1 + [H]	118.7
tert-butyl	CC(C)(C)c1ccc(C2CC2)[nH]1	CC(C)(C)c1[c]cc(C2CC2)[nH]1 + [H]	118.7
aminomethyl	NCc1ccc(C2CC2)[nH]1	NCc1[c]cc(C2CC2)[nH]1 + [H]	119.0
acetyl	CC(=O)c1ccc(C2CC2)[nH]1	CC(=O)c1[c]cc(C2CC2)[nH]1 + [H]	119.0
H	c1c[nH]c(C2CC2)c1	[c]1c[nH]c(C2CC2)c1 + [H]	119.1
dimethylamino	CN(C)c1ccc(C2CC2)[nH]1	CN(C)c1[c]cc(C2CC2)[nH]1 + [H]	119.1
amino	Nc1ccc(C2CC2)[nH]1	Nc1[c]cc(C2CC2)[nH]1 + [H]	119.2
vinyl	C=Cc1ccc(C2CC2)[nH]1	C=Cc1[c]cc(C2CC2)[nH]1 + [H]	119.3
methylthio	CSc1ccc(C2CC2)[nH]1	CSc1[c]cc(C2CC2)[nH]1 + [H]	119.5
mercapto	Sc1ccc(C2CC2)[nH]1	Sc1[c]cc(C2CC2)[nH]1 + [H]	119.7
acetamido	CC(=O)Nc1ccc(C2CC2)[nH]1	CC(=O)Nc1[c]cc(C2CC2)[nH]1 + [H]	119.8
ethynyl	C#Cc1ccc(C2CC2)[nH]1	C#Cc1[c]cc(C2CC2)[nH]1 + [H]	119.9
hydroxy	Oc1ccc(C2CC2)[nH]1	Oc1[c]cc(C2CC2)[nH]1 + [H]	120.0
carboxy	O=C(O)c1ccc(C2CC2)[nH]1	O=C(O)c1[c]cc(C2CC2)[nH]1 + [H]	120.0
cyano	N#Cc1ccc(C2CC2)[nH]1	N#Cc1[c]cc(C2CC2)[nH]1 + [H]	120.3
methylsulfonyl	CS(=O)(=O)c1ccc(C2CC2)[nH]1	CS(=O)(=O)c1[c]cc(C2CC2)[nH]1 + [H]	120.3
bromo	Brc1ccc(C2CC2)[nH]1	Brc1[c]cc(C2CC2)[nH]1 + [H]	120.4
acetoxy	CC(=O)Oc1ccc(C2CC2)[nH]1	CC(=O)Oc1[c]cc(C2CC2)[nH]1 + [H]	120.6
fluoro	Fc1ccc(C2CC2)[nH]1	Fc1[c]cc(C2CC2)[nH]1 + [H]	121.0

substituent	molecule	product	bond dissociation enthalpy (kcal/mol)
methoxycarbonyl	COC(=O)CCCCP(=O)(O)O	COC(=O)CCC[CH]P(=O)(O)O + [H]	95.7
formyl	O=CCCCCP(=O)(O)O	O=CCCC[CH]P(=O)(O)O + [H]	96.5
aminomethyl	NCCCCCP(=O)(O)O	NCCCC[CH]P(=O)(O)O + [H]	96.8
fluoro	O=P(O)(O)CCCCF	O=P(O)(O)[CH]CCCF + [H]	97.8
methyl	CCCCCP(=O)(O)O	CCCC[CH]P(=O)(O)O + [H]	98.8
H	CCCCP(=O)(O)O	CCC[CH]P(=O)(O)O + [H]	99.1
vinyl	C=CCCCCP(=O)(O)O	C=CCCC[CH]P(=O)(O)O + [H]	99.2
cyclopropyl	O=P(O)(O)CCCCC1CC1	O=P(O)(O)[CH]CCCC1CC1 + [H]	99.7